## Electron affinities of radicals, calculated (gas phase, 298.15 K, ±2 kJ/mol)

{"radical": "C1C[N]C2CCC2C1", "anion": "C1C[N-]C2CCC2C1", "electron_affinity_kj_per_mol": 80}
{"radical": "[NH]CNc1cccc(Cc2ccccc2)c1", "anion": "[NH-]CNc1cccc(Cc2ccccc2)c1", "electron_affinity_kj_per_mol": 137}
{"radical": "C[CH]C(=O)N(C)COC", "anion": "C[CH-]C(=O)N(C)COC", "electron_affinity_kj_per_mol": 153}
{"radical": "C[C](C#N)CC#N", "anion": "C[C-](C#N)CC#N", "electron_affinity_kj_per_mol": 180}
{"radical": "NC[N]c1cccc(Cc2ccccc2)c1", "anion": "NC[N-]c1cccc(Cc2ccccc2)c1", "electron_affinity_kj_per_mol": 181}
{"radical": "CC(C#N)[CH]C#N", "anion": "CC(C#N)[CH-]C#N", "electron_affinity_kj_per_mol": 202}
{"radical": "NCN1CC([N+](=O)[O-])[CH]C1=O", "anion": "NCN1CC([N+](=O)[O-])[CH-]C1=O", "electron_affinity_kj_per_mol": 238}
{"radical": "C=Cc1cccc(C(=O)[N]CN(C)C)c1", "anion": "C=Cc1cccc(C(=O)[N-]CN(C)C)c1", "electron_affinity_kj_per_mol": 296}
{"radical": "CC[N]S(=O)(=O)c1cccc(C(F)(F)F)c1", "anion": "CC[N-]S(=O)(=O)c1cccc(C(F)(F)F)c1", "electron_affinity_kj_per_mol": 324}